## Computed geometry of C[C@H]1CC[C@@H]1OCCCO, C8H16O2 (gas phase, Å, at the energy minimum)

Rotational constants (GHz): 2.357, 0.696, 0.573

26
C8H16O2
C 2.063 -0.867 0.137
H -0.532 -2.755 -1.767
C -1.973 2.673 0.264
H -0.351 2.753 1.661
C 0.218 -1.983 0.097
H 2.177 -0.594 1.186
H -0.062 -1.943 1.152
O -0.096 0.467 0.297
H -1.989 0.825 0.785
C 0.355 1.754 -0.102
H -0.924 -3.755 -0.368
H 0.265 1.844 -1.193
H -0.139 3.787 0.248
C 0.623 -0.569 -0.323
H 1.948 -2.732 -1.013
H 1.412 1.871 0.159
H -2.508 3.560 0.600
C -0.491 2.807 0.580
H -2.108 2.597 -0.822
C -0.817 -2.727 -0.714
H 2.891 -0.466 -0.442
C 1.713 -2.366 -0.013
H 2.114 -3.056 0.724
H 0.578 -0.457 -1.414
O -2.577 1.575 0.922
H -1.792 -2.245 -0.640